**Conformers (computed, isolated molecules, atoms numbered as in the SMILES, hydrogens last, machine-learned potential, ±0.1 kcal/mol)**

NC[C@]1(Cc2ncn[nH]2)N[C@@H](F)[C@H](OC(F)(F)F)O1

conformer: shape, ΔE (kcal/mol)
1: H20-N1-C2-C3 178°; N1-C2-C3-C4 -50°; C2-C3-C4-C5 -56°; C3-C4-C5-N6 -75°; C11-C13-O14-C15 178°, 0.00
2: H20-N1-C2-C3 72°; N1-C2-C3-C4 171°; C2-C3-C4-C5 -62°; C3-C4-C5-N6 121°; C11-C13-O14-C15 104°; hydrogen bond N10-H···N1 2.15 Å, 0.08
3: H20-N1-C2-C3 -54°; N1-C2-C3-C4 -176°; C2-C3-C4-C5 -64°; C3-C4-C5-N6 -47°; C11-C13-O14-C15 156°; hydrogen bond N10-H···N6 2.16 Å, 1.57
4: H20-N1-C2-C3 158°; N1-C2-C3-C4 83°; C2-C3-C4-C5 -63°; C3-C4-C5-N6 103°; C11-C13-O14-C15 109°, 1.76
5: H20-N1-C2-C3 -88°; N1-C2-C3-C4 56°; C2-C3-C4-C5 51°; C3-C4-C5-N6 -102°; C11-C13-O14-C15 159°, 2.34

NC[C@]1(Cc2ncn[nH]2)N[C@@H](F)[C@@H](OC(F)(F)F)O1

1: H20-N1-C2-C3 -165°; N1-C2-C3-C4 175°; C2-C3-C4-C5 -62°; C3-C4-C5-N6 118°; C11-C13-O14-C15 -108°; hydrogen bond N10-H···N1 2.20 Å, 0.00
2: H20-N1-C2-C3 -87°; N1-C2-C3-C4 56°; C2-C3-C4-C5 51°; C3-C4-C5-N6 -99°; C11-C13-O14-C15 -170°, 0.83
3: H20-N1-C2-C3 159°; N1-C2-C3-C4 170°; C2-C3-C4-C5 55°; C3-C4-C5-N6 -113°; C11-C13-O14-C15 -169°, 3.50
4: H20-N1-C2-C3 -69°; N1-C2-C3-C4 -56°; C2-C3-C4-C5 -171°; C3-C4-C5-N6 93°; C11-C13-O14-C15 -152°, 3.95
5: H20-N1-C2-C3 175°; N1-C2-C3-C4 52°; C2-C3-C4-C5 46°; C3-C4-C5-N6 107°; C11-C13-O14-C15 -154°; hydrogen bond N9-H···N1 2.23 Å, 4.51